Calculated enthalpies of isomers (gas phase, 298.15 K, ±2 kJ/mol)

C8H18O2S:

{"isomer": "CCCC[C@H](CC)S(C)(=O)=O", "delta_h_relative_to_the_lowest_isomer_listed_kj_per_mol": 14}
{"isomer": "CC(C)CCCCS(C)(=O)=O", "delta_h_relative_to_the_lowest_isomer_listed_kj_per_mol": 10}
{"isomer": "CC(C)(C)CCCS(C)(=O)=O", "delta_h_relative_to_the_lowest_isomer_listed_kj_per_mol": 0}

C12H12N4:

{"isomer": "C(#Cn1cc2ccncc2n1)[C@H]1CCCN1", "delta_h_relative_to_the_lowest_isomer_listed_kj_per_mol": 370}
{"isomer": "CC(C)(C)C#Cc1cnc2ncncc2n1", "delta_h_relative_to_the_lowest_isomer_listed_kj_per_mol": 220}
{"isomer": "N#C/C(=C/c1[nH]ccc1C#N)[C@H]1CCCN1", "delta_h_relative_to_the_lowest_isomer_listed_kj_per_mol": 143}
{"isomer": "CN(C)c1cc(-c2ccc(C#N)cc2)n[nH]1", "delta_h_relative_to_the_lowest_isomer_listed_kj_per_mol": 142}
{"isomer": "CCNc1ccc2c(c1)[nH]c1ncncc12", "delta_h_relative_to_the_lowest_isomer_listed_kj_per_mol": 0}